## Torsional profiles, calculated (isolated molecules, the rest relaxed at each angle, atoms numbered as in the SMILES, hydrogens last, from a machine-learned potential, ±0.004 eV)

### C=CC[C@@H](C)Cl

C1-C2-C3-C4 angle (degrees)  relative energy (eV)
-150                         0.044
-120                         0.000
-90                          0.038
-60                          0.151
-30                          0.148
0                            0.065
30                           0.074
60                           0.078
90                           0.028
120                          0.017
150                          0.071
180                          0.106

### O=C[C@@H]1CCC=C[C@@H]1C1CC1

C7-C8-C9-C10 angle (degrees)  relative energy (eV)
-150                          0.239
-120                          0.191
-90                           0.223
-60                           0.206
-30                           0.193
0                             0.151
30                            0.047
60                            0.096
90                            0.179
120                           0.085
150                           0.000
180                           0.109

### C=C[C@@H]1C[C@@H]1[SiH3]

C1-C2-C3-C4 angle (degrees)  relative energy (eV)
-150                         0.000
-120                         0.044
-90                          0.129
-60                          0.103
-30                          0.045
0                            0.048
30                           0.109
60                           0.162
90                           0.116
120                          0.084
150                          0.096
180                          0.047